Computed conformers (gas phase, atoms numbered as in the SMILES, hydrogens last, ±0.4 kJ/mol):

CC(C)/C=C\O:

| conformer | shape | relative energy (kJ/mol) |
| --- | --- | --- |
| 1 | C1-C2-C4-C5 120°; C4-C5-O6-H16 -1° | 0.0 |
| 2 | C1-C2-C4-C5 119°; C4-C5-O6-H16 -179° | 2.7 |
| 3 | C1-C2-C4-C5 -63°; C4-C5-O6-H16 0° | 9.6 |
| 4 | C1-C2-C4-C5 -11°; C4-C5-O6-H16 178° | 12.8 |

C1CC[C@@H]2NOC[C@@]23CCC[C@@H]3C1:

| conformer | shape | relative energy (kJ/mol) |
| --- | --- | --- |
| 1 | differs in other angles | 0.0 |
| 2 | differs in other angles | 0.1 |
| 3 | differs in other angles | 6.0 |
| 4 | differs in other angles | 12.2 |